Computed conformers (gas phase, atoms numbered as in the SMILES, hydrogens last, ±0.4 kJ/mol)

C[C@](Cl)(C/N=N/C1CCCCC1)n1nc(C(=O)F)nc1F:

conformer: shape | ΔE (kJ/mol)
- 1: C1-C2-C4-N5 -60°; C2-C4-N5-N6 -95°; N5-N6-C7-C8 -111°; C1-C2-N13-N14 5°; N14-C15-C16-O17 2°; N6 on C7 equatorial | 0.0
- 2: C1-C2-C4-N5 -57°; C2-C4-N5-N6 -96°; N5-N6-C7-C8 -115°; C1-C2-N13-N14 6°; N14-C15-C16-O17 178°; N6 on C7 axial | 1.9
- 3: C1-C2-C4-N5 59°; C2-C4-N5-N6 134°; N5-N6-C7-C8 -118°; C1-C2-N13-N14 2°; N14-C15-C16-O17 1°; N6 on C7 equatorial | 12.1
- 4: C1-C2-C4-N5 -67°; C2-C4-N5-N6 127°; N5-N6-C7-C8 -115°; C1-C2-N13-N14 -4°; N14-C15-C16-O17 0°; N6 on C7 axial | 12.5
- 5: C1-C2-C4-N5 -62°; C2-C4-N5-N6 -147°; N5-N6-C7-C8 117°; C1-C2-N13-N14 162°; N14-C15-C16-O17 -180°; N6 on C7 equatorial | 14.5

O=C[C@H]1C=C1Oc1ccccc1:

- 1: O1-C2-C3-C4 151°; C4-C5-O6-C7 175°; C5-O6-C7-C8 136° | 0.0
- 2: O1-C2-C3-C4 152°; C4-C5-O6-C7 -173°; C5-O6-C7-C8 41° | 0.7